## Reaction energies (computed, isolated molecules, 298.15 K, ±1.8 kJ/mol)

{"reaction": "CC(O)(Br)CCl ⇌ C=C(O)CCl + hydrogen bromide, Br", "type": "reverse of the addition of hydrogen bromide to the C=C bond", "reaction_enthalpy_kj_per_mol": 78}
{"reaction": "OC(CF)CCl ⇌ C=C(O)CF + hydrogen chloride, Cl", "type": "reverse of the addition of hydrogen chloride to the C=C bond", "reaction_enthalpy_kj_per_mol": 49}
{"reaction": "CC(O)CO ⇌ C=C(O)CO + hydrogen, [H][H]", "type": "reverse of the hydrogenation of the C=C bond", "reaction_enthalpy_kj_per_mol": 113}
{"reaction": "C=C(O)C(Cl)OC(C)=O + hydrogen chloride, Cl ⇌ C=C(O)COC(C)=O + chlorine, ClCl", "type": "reverse of the chlorination of a saturated carbon", "reaction_enthalpy_kj_per_mol": 110}